Enthalpies of isomers of C13H13F3O, calculated (gas phase, 298.15 K, ±0.3 kcal/mol)

{"isomer": "C=CCOC/C=C\\c1ccc(C(F)(F)F)cc1", "relative_enthalpy_kcal_per_mol": 1.6}
{"isomer": "C=CCOC/C=C/c1ccc(C(F)(F)F)cc1", "relative_enthalpy_kcal_per_mol": 0.0}